**Vibrations, computed (gas phase, harmonic)**

CC(=O)/C=C/O[Si](C)(C)C, C7H14O2Si

Harmonic vibrations (cm^-1): 37, 47, 83, 110, 134, 134, 148, 168, 170, 185, 186, 231, 233, 260, 319, 440, 489, 584, 595, 613, 681, 698, 706, 722, 774, 780, 848, 857, 873, 873, 881, 989, 1023, 1047, 1247, 1270, 1297, 1298, 1303, 1318, 1378, 1401, 1454, 1459, 1460, 1467, 1467, 1477, 1480, 1491, 1670, 1725, 3033, 3034, 3035, 3048, 3112, 3113, 3119, 3120, 3125, 3127, 3127, 3164, 3180, 3203
Zero-point energy: 515.1 kJ/mol
Entropy at 298.15 K (vibrations below 60 cm^-1 counted as 60): 495.2 J/(mol K)
Rotational constants (GHz): 2.268, 0.520, 0.490

C=C[C@@H](O)S/C=C/c1ccc(C(F)(F)F)cc1, C12H11F3OS

Harmonic vibrations (cm^-1): 7, 13, 30, 44, 58, 95, 107, 148, 163, 210, 219, 262, 274, 309, 336, 367, 392, 408, 416, 426, 469, 512, 568, 585, 600, 638, 646, 653, 740, 769, 778, 808, 842, 848, 864, 882, 936, 956, 962, 979, 989, 1015, 1020, 1034, 1092, 1130, 1162, 1174, 1203, 1206, 1230, 1237, 1270, 1295, 1320, 1325, 1340, 1353, 1360, 1396, 1443, 1455, 1557, 1616, 1655, 1665, 1688, 3020, 3151, 3160, 3174, 3182, 3185, 3192, 3210, 3211, 3258, 3831
Zero-point energy: 539.0 kJ/mol
Entropy at 298.15 K (vibrations below 60 cm^-1 counted as 60): 555.0 J/(mol K)
Rotational constants (GHz): 1.063, 0.139, 0.130

CCc1ccc2cccc(C(C)(C)C)c2c1, C16H20

Harmonic vibrations (cm^-1): 40, 63, 86, 116, 151, 173, 184, 198, 219, 231, 269, 331, 343, 346, 358, 378, 400, 404, 446, 466, 501, 540, 549, 559, 597, 688, 691, 714, 767, 792, 808, 809, 848, 876, 892, 917, 925, 947, 948, 970, 978, 989, 990, 1024, 1049, 1056, 1084, 1096, 1102, 1163, 1168, 1199, 1215, 1239, 1240, 1261, 1278, 1286, 1307, 1356, 1360, 1398, 1402, 1404, 1410, 1415, 1433, 1482, 1484, 1487, 1494, 1499, 1500, 1504, 1510, 1514, 1516, 1533, 1551, 1622, 1647, 1673, 3031, 3034, 3035, 3036, 3038, 3078, 3100, 3101, 3110, 3114, 3116, 3117, 3150, 3151, 3165, 3175, 3184, 3196, 3228, 3239
Zero-point energy: 830.6 kJ/mol
Entropy at 298.15 K (vibrations below 60 cm^-1 counted as 60): 508.0 J/(mol K)
Rotational constants (GHz): 0.753, 0.423, 0.296

C=C/C=C\OCC(N)=O, C6H9NO2

Harmonic vibrations (cm^-1): 23, 49, 88, 131, 149, 264, 298, 350, 368, 404, 503, 512, 552, 667, 686, 744, 793, 870, 916, 919, 930, 990, 1030, 1054, 1095, 1153, 1195, 1255, 1313, 1318, 1368, 1400, 1402, 1470, 1490, 1616, 1648, 1707, 1776, 3066, 3137, 3149, 3168, 3176, 3199, 3245, 3606, 3746
Zero-point energy: 382.7 kJ/mol
Entropy at 298.15 K (vibrations below 60 cm^-1 counted as 60): 411.9 J/(mol K)
Rotational constants (GHz): 4.565, 0.705, 0.663

F[N@@]1C[C@@H]1Cc1ccccc1, C9H10FN

Harmonic vibrations (cm^-1): 23, 63, 85, 198, 267, 307, 343, 410, 430, 465, 511, 592, 628, 711, 754, 763, 806, 836, 860, 880, 930, 950, 973, 989, 1006, 1019, 1051, 1070, 1097, 1108, 1132, 1163, 1173, 1201, 1231, 1241, 1246, 1322, 1339, 1367, 1425, 1481, 1487, 1490, 1534, 1633, 1655, 3045, 3093, 3149, 3169, 3181, 3185, 3189, 3198, 3208, 3254
Zero-point energy: 448.1 kJ/mol
Entropy at 298.15 K (vibrations below 60 cm^-1 counted as 60): 406.2 J/(mol K)
Rotational constants (GHz): 2.466, 0.620, 0.551